# Conformers (computed, gas phase, atoms numbered as in the SMILES, hydrogens last, ±0.1 kcal/mol)

## S[C@H]1CCCO[C@@H]2CCCC[C@H]2C1

conformer	shape	energy above the lowest (kcal/mol)
1	H14-S1-C2-C3 177°; O6 on C7 equatorial; C13 on C12 equatorial	0.00
2	H14-S1-C2-C3 52°; O6 on C7 equatorial; C13 on C12 equatorial	0.32
3	H14-S1-C2-C3 -60°; O6 on C7 equatorial; C13 on C12 equatorial	0.97
4	H14-S1-C2-C3 59°	4.99
5	H14-S1-C2-C3 -176°	5.49

## CC(=O)OCC(=O)O/N=C/C=O

conformer	shape	energy above the lowest (kcal/mol)
1	C1-C2-O4-C5 175°; C2-O4-C5-C6 -72°; O4-C5-C6-O7 -7°; C5-C6-O8-N9 177°; C6-O8-N9-C10 179°	0.00
2	C1-C2-O4-C5 174°; C2-O4-C5-C6 -75°; O4-C5-C6-O7 -1°; C5-C6-O8-N9 3°; C6-O8-N9-C10 -178°	0.07
3	C1-C2-O4-C5 -179°; C2-O4-C5-C6 70°; O4-C5-C6-O7 -169°; C5-C6-O8-N9 -179°; C6-O8-N9-C10 178°	1.01

## O=C(O)Cc1ncccc1Cc1ccccc1

conformer	shape	energy above the lowest (kcal/mol)
1	O1-C2-O3-H18 174°; O1-C2-C4-C5 -146°; C2-C4-C5-N6 -41°; C9-C10-C11-C12 -111°; C10-C11-C12-C13 -139°; hydrogen bond O3-H···N6 1.76 Å	0.00
2	O1-C2-O3-H18 176°; O1-C2-C4-C5 -143°; C2-C4-C5-N6 -48°; C9-C10-C11-C12 110°; C10-C11-C12-C13 148°; hydrogen bond O3-H···N6 1.79 Å	0.51
3	O1-C2-O3-H18 175°; O1-C2-C4-C5 -145°; C2-C4-C5-N6 -44°; C9-C10-C11-C12 1°; C10-C11-C12-C13 -91°; hydrogen bond O3-H···N6 1.76 Å	0.56
4	O1-C2-O3-H18 0°; O1-C2-C4-C5 -14°; C2-C4-C5-N6 -104°; C9-C10-C11-C12 -110°; C10-C11-C12-C13 -137°	0.84

## S[C@@H]1C=C[C@@H](Cl)C=C1

conformer	shape	energy above the lowest (kcal/mol)
1	H9-S1-C2-C3 63°	0.00
2	H9-S1-C2-C3 -164°	1.51